Deprotonation enthalpies (computed, isolated molecules, 298.15 K, machine-learned potential, ±0.6 kcal/mol)

C=CC=C(Oc1ccccc1)C(=O)S(C)=O:

ion formed	atom	deprotonation enthalpy (kcal/mol)
C=CC=C(Oc1ccccc1)C(=O)S([CH2-])=O	C	362.2

CC(=O)CC1(C)OCCO1:

ion formed	atom	deprotonation enthalpy (kcal/mol)
CC(=O)[CH-]C1(C)OCCO1	C	364.0
[CH2-]C(=O)CC1(C)OCCO1	C	364.2

CC(CN)P(C)C:

ion formed	atom	deprotonation enthalpy (kcal/mol)
CC(C[NH-])P(C)C	N	390.1

C#Cc1ccc(C(C)=O)[nH]1:

ion formed	atom	deprotonation enthalpy (kcal/mol)
C#Cc1ccc(C(C)=O)[n-]1	N	339.6
C#Cc1ccc(C([CH2-])=O)[nH]1	C	357.7

CC(=O)OCOC(=O)C(O)C(N)=O:

ion formed	atom	deprotonation enthalpy (kcal/mol)
CC(=O)OCOC(=O)[C-](O)C(N)=O	C	339.5
CC(=O)OCOC(=O)C(O)C([NH-])=O	N	344.2
CC(=O)OCOC(=O)C([O-])C(N)=O	O	350.1
[CH2-]C(=O)OCOC(=O)C(O)C(N)=O	C	354.5

COC(=O)c1cccc(C(=O)NCC(C)(C)C)c1:

ion formed	atom	deprotonation enthalpy (kcal/mol)
COC(=O)c1cccc(C(=O)[N-]CC(C)(C)C)c1	N	347.6

CC(=O)OC1CCCC(N(C)C)O1:

ion formed	atom	deprotonation enthalpy (kcal/mol)
[CH2-]C(=O)OC1CCCC(N(C)C)O1	C	367.3

CN(C)CC(O)=CC(F)(F)F:

ion formed	atom	deprotonation enthalpy (kcal/mol)
CN(C)CC([O-])=CC(F)(F)F	O	341.3

CC(=O)Nc1ccc(OC(C)=O)cn1:

ion formed	atom	deprotonation enthalpy (kcal/mol)
CC(=O)[N-]c1ccc(OC(C)=O)cn1	N	347.3
[CH2-]C(=O)Oc1ccc(NC(C)=O)nc1	C	357.8
[CH2-]C(=O)Nc1ccc(OC(C)=O)cn1	C	362.5